# Conformers of CP(C)/C=C\C(=C\n1nccn1)CCOc1nnco1 (computed, gas phase, atoms numbered as in the SMILES, hydrogens last, ±0.1 kcal/mol)

{"conformer": "1", "shape": "C1-P2-C4-C5 -157°; C4-C5-C6-C7 -42°; C6-C7-N8-N9 -14°; C5-C6-C13-C14 -73°; C6-C13-C14-O15 -63°", "relative_energy_kcal_per_mol": 0.00}
{"conformer": "2", "shape": "C1-P2-C4-C5 -151°; C4-C5-C6-C7 -44°; C6-C7-N8-N9 163°; C5-C6-C13-C14 -84°; C6-C13-C14-O15 173°", "relative_energy_kcal_per_mol": 0.31}
{"conformer": "3", "shape": "C1-P2-C4-C5 117°; C4-C5-C6-C7 -52°; C6-C7-N8-N9 171°; C5-C6-C13-C14 -93°; C6-C13-C14-O15 61°", "relative_energy_kcal_per_mol": 0.64}
{"conformer": "4", "shape": "C1-P2-C4-C5 154°; C4-C5-C6-C7 -175°; C6-C7-N8-N9 167°; C5-C6-C13-C14 -90°; C6-C13-C14-O15 178°", "relative_energy_kcal_per_mol": 0.70}
{"conformer": "5", "shape": "C1-P2-C4-C5 -157°; C4-C5-C6-C7 -43°; C6-C7-N8-N9 165°; C5-C6-C13-C14 -91°; C6-C13-C14-O15 65°", "relative_energy_kcal_per_mol": 0.90}